## Computed geometry and vibrations (gas phase, Å, at the energy minimum)

### CCc1nc(N(C/C=N/O)[C@@H](N)CC(=O)n2ncnn2)cn1CO, C12H19N9O3

Frequencies (harmonic, cm-1): 13, 25, 30, 37, 44, 55, 63, 70, 87, 100, 118, 125, 138, 143, 179, 183, 207, 233, 250, 257, 268, 286, 322, 343, 360, 381, 388, 396, 410, 424, 456, 478, 514, 516, 564, 585, 642, 655, 666, 685, 697, 716, 719, 731, 741, 778, 809, 849, 895, 904, 920, 944, 968, 977, 986, 1000, 1011, 1015, 1030, 1055, 1074, 1084, 1088, 1095, 1128, 1138, 1170, 1175, 1188, 1199, 1217, 1251, 1256, 1267, 1275, 1293, 1305, 1315, 1317, 1324, 1356, 1363, 1375, 1380, 1399, 1411, 1414, 1428, 1438, 1439, 1448, 1474, 1477, 1485, 1497, 1502, 1509, 1514, 1528, 1558, 1618, 1668, 1698, 1841, 3042, 3045, 3072, 3073, 3079, 3087, 3105, 3123, 3128, 3132, 3140, 3142, 3148, 3269, 3296, 3506, 3602, 3830, 3840
Zero-point energy: 9.366 eV
Entropy at 298.15 K (vibrations below 60 cm^-1 counted as 60): 694.4 J/(mol K)
Rotational constants (GHz): 0.269, 0.174, 0.120

43
CCc1nc(N(C/C=N/O)[C@@H](N)CC(=O)n2ncnn2)cn1CO C12H19N9O3
H 1.2832 -2.3283 1.6614
N 0.6805 3.6349 1.4001
C -0.8239 -1.6307 2.0375
H 1.2963 1.0749 0.7684
H -0.3021 0.9430 -3.7787
N 0.7151 4.9202 1.7345
H 0.0207 -3.8382 -2.3940
N 0.2559 3.4202 0.1532
C -0.6605 0.8597 1.6605
H -1.8272 -2.2749 -4.2813
N -1.2569 1.1468 2.9372
N -0.0012 4.5884 -0.3536
H -0.8208 0.6195 3.6831
C 0.8463 1.1847 1.7545
H 2.4198 -2.0310 4.7434
N -0.1451 -0.5094 -2.3195
C -0.2307 -2.9461 -2.9640
H 2.1507 -0.3747 -3.4776
C -0.3193 0.2352 -1.1599
C -0.5995 -0.6919 -0.1872
C -1.5538 -3.1557 -3.7006
H -1.2836 -2.4692 1.5201
N -0.9189 -0.4837 1.1497
H -2.3532 -3.3462 -2.9871
H -1.4874 -4.0033 -4.3807
N 0.9340 -1.8432 3.6328
C 1.0919 2.5616 2.2891
H 0.1702 6.5476 0.5100
H 0.5763 -2.7881 -3.6822
C -0.2947 -1.8193 -1.9893
C 0.2840 5.4862 0.6262
H -1.1064 1.5331 0.9279
N -0.5730 -1.9639 -0.7087
H -0.2089 1.3048 -1.1495
O 1.6139 0.4084 -3.6202
H -1.3907 -1.4284 2.9431
C 0.2607 0.0336 -3.5888
H 1.3313 0.5068 2.4525
O 1.5835 2.8447 3.3375
O 2.2843 -2.1804 3.8051
H 0.0260 -0.7029 -4.3568
C 0.5800 -1.9893 2.4185
H -2.2469 0.9446 2.9330

### CCc1nc(N(C/C=N\O)[C@@H](N)CC(=O)n2ncnn2)cn1CO, C12H19N9O3

Frequencies (harmonic, cm-1): 17, 36, 42, 46, 58, 67, 80, 90, 101, 122, 134, 144, 150, 156, 176, 203, 209, 240, 255, 269, 310, 326, 327, 363, 386, 396, 422, 428, 469, 485, 502, 518, 542, 568, 616, 624, 639, 652, 665, 690, 692, 719, 735, 756, 773, 779, 804, 859, 884, 896, 903, 915, 951, 979, 988, 1003, 1010, 1030, 1048, 1058, 1080, 1084, 1092, 1102, 1128, 1144, 1151, 1164, 1188, 1199, 1204, 1214, 1258, 1265, 1271, 1299, 1311, 1317, 1319, 1327, 1339, 1356, 1367, 1373, 1381, 1391, 1415, 1421, 1431, 1440, 1460, 1487, 1488, 1492, 1498, 1502, 1507, 1512, 1536, 1559, 1610, 1660, 1705, 1844, 3041, 3051, 3063, 3065, 3077, 3103, 3106, 3118, 3124, 3130, 3139, 3172, 3179, 3272, 3293, 3508, 3602, 3681, 3840
Zero-point energy: 9.408 eV
Entropy at 298.15 K (vibrations below 60 cm^-1 counted as 60): 670.8 J/(mol K)
Rotational constants (GHz): 0.300, 0.224, 0.160

43
CCc1nc(N(C/C=N\O)[C@@H](N)CC(=O)n2ncnn2)cn1CO C12H19N9O3
N 0.4480 0.3120 0.9382
H -2.7999 -4.2480 2.7106
N -2.0268 -0.5264 2.3332
N 0.0010 2.5271 -2.3651
H -1.6459 1.6269 0.7957
N -0.7365 2.2776 -1.3206
H 3.2613 0.0573 2.6135
C 1.6170 0.7474 0.5111
H 3.5246 -0.3031 -1.9063
C 3.0256 0.6027 -1.5683
N -1.3514 -1.0143 -0.0366
H -2.1069 -1.4850 2.6425
C 0.8255 -0.5140 -1.1232
H -3.2401 -0.9635 0.7327
H 1.9963 1.9785 -2.4645
H -0.9540 -2.7400 -1.1231
H 2.9346 2.4136 0.6800
N -1.1674 -3.8163 1.9238
H 1.9132 2.0926 2.0658
O -2.5721 -3.7056 1.9521
C -0.6570 1.9918 -3.4256
H -3.3818 1.4061 1.1169
H -2.4464 -2.7716 -0.1913
C -2.5272 1.0419 0.5528
N -1.7928 1.4211 -3.0845
N -1.8008 1.6205 -1.7700
N 1.9049 0.2524 -0.7236
C -2.8643 1.1165 -0.9054
H 0.7754 -0.9585 -2.1008
C 2.5299 1.6167 1.3064
C -2.3059 -0.4334 0.9202
H 3.7165 1.1835 -0.9569
H 4.3037 0.3576 1.2258
C -0.6681 -3.2085 0.9192
C -1.4037 -2.4678 -0.1681
C -0.0626 -0.4566 -0.0826
H 4.2846 1.4958 2.5721
O 2.6278 1.2894 -2.7177
H 0.4138 -3.2464 0.8901
O -3.8857 0.7718 -1.4138
H -1.0851 -0.1996 2.5103
H -0.2857 2.0220 -4.4332
C 3.6646 0.8356 1.9681

### CCc1nc(NC)nc2c(S(=O)(=O)NC(C)C)cc(C)c(SC)c12, C16H24N4O2S2

Frequencies (harmonic, cm-1): 20, 24, 31, 42, 50, 65, 82, 101, 108, 127, 133, 154, 154, 161, 172, 178, 188, 198, 209, 218, 232, 242, 262, 263, 276, 290, 307, 324, 334, 362, 398, 414, 421, 428, 443, 454, 471, 501, 513, 548, 575, 589, 597, 648, 667, 678, 701, 712, 724, 761, 798, 833, 856, 860, 896, 907, 936, 940, 951, 958, 974, 989, 991, 1017, 1024, 1039, 1060, 1074, 1089, 1129, 1150, 1160, 1163, 1178, 1194, 1198, 1207, 1218, 1245, 1298, 1322, 1336, 1348, 1352, 1364, 1367, 1379, 1385, 1393, 1401, 1407, 1422, 1423, 1432, 1461, 1469, 1469, 1484, 1489, 1491, 1493, 1493, 1494, 1498, 1504, 1510, 1512, 1515, 1525, 1533, 1578, 1594, 1628, 1635, 3020, 3030, 3034, 3044, 3045, 3046, 3071, 3090, 3104, 3104, 3111, 3118, 3124, 3125, 3128, 3137, 3138, 3140, 3144, 3152, 3153, 3195, 3483, 3670
Zero-point energy: 10.724 eV
Entropy at 298.15 K (vibrations below 60 cm^-1 counted as 60): 721.5 J/(mol K)
Rotational constants (GHz): 0.294, 0.168, 0.127

48
CCc1nc(NC)nc2c(S(=O)(=O)NC(C)C)cc(C)c(SC)c12 C16H24N4O2S2
H 4.1309 1.2706 0.9800
C 1.5919 -3.7750 -1.1370
H -4.1864 -0.2050 1.4191
H 2.7139 -1.1967 0.2080
C -0.0415 -0.3007 0.3220
H 4.8041 -0.6863 -1.2632
C -4.1466 -0.7095 -2.0560
H -3.9641 1.1573 2.5444
S 2.1208 -0.2702 2.0737
O 2.6728 0.7758 2.8763
H -2.5013 -0.0924 -3.2819
H 2.0944 1.7835 -0.3450
H -2.1774 3.8854 1.5928
O 1.8152 -1.5445 2.6323
H -4.9081 -0.3791 -2.7605
H 3.5326 2.1203 -1.3100
H 2.6060 0.6435 -1.5953
C 0.6074 0.3618 1.3949
H -4.5327 -0.5659 -1.0485
H -0.9931 3.6212 2.8827
H 5.7053 -0.4850 0.2443
C 0.0556 1.4789 1.9601
C -2.8539 0.0751 -2.2646
H -0.0387 -3.5064 -2.4921
N 3.1411 -0.5237 0.8392
C -4.3470 0.8597 1.5715
H 1.6562 -4.7943 -1.5062
N -1.1682 -1.5024 -1.8389
H 2.4842 -3.2292 -1.4531
H -5.4120 1.0765 1.5209
C -1.7710 3.1516 2.2841
C 2.9605 1.3302 -0.8241
C -1.8824 1.3108 0.5331
N 0.5619 -1.3960 -0.2056
N 0.3815 -3.1737 -1.6446
H -3.9668 -1.7717 -2.2136
H 1.5690 -3.7885 -0.0498
C -0.0782 -1.9907 -1.1878
C -1.7463 -0.4221 -1.3714
H 5.6568 0.8249 -0.9491
C -1.2749 0.2151 -0.1615
H 0.5919 1.9741 2.7583
C 5.0802 0.0265 -0.4838
C -1.2051 1.9635 1.5560
H -2.5794 2.8636 2.9571
S -3.5679 1.8093 0.2447
C 3.8361 0.5924 0.1811
H -3.0274 1.1370 -2.1327

### CCc1nc(NCS(N)(=O)=O)cc(C(C)=O)c1N[Si](C)(C)C, C13H24N4O3SSi

Frequencies (harmonic, cm-1): 19, 26, 36, 38, 44, 49, 68, 79, 118, 126, 128, 142, 146, 154, 168, 177, 188, 193, 198, 204, 214, 226, 236, 248, 269, 276, 318, 331, 334, 367, 383, 401, 424, 461, 488, 496, 514, 540, 565, 575, 598, 608, 616, 647, 658, 670, 678, 692, 697, 708, 739, 747, 766, 771, 810, 822, 854, 856, 859, 865, 874, 903, 918, 943, 981, 990, 1046, 1055, 1082, 1096, 1105, 1151, 1163, 1181, 1206, 1243, 1259, 1289, 1292, 1296, 1298, 1304, 1327, 1352, 1387, 1396, 1403, 1411, 1418, 1445, 1450, 1456, 1459, 1461, 1466, 1470, 1478, 1479, 1489, 1489, 1497, 1498, 1510, 1547, 1590, 1605, 1654, 1717, 3028, 3028, 3029, 3032, 3045, 3050, 3078, 3082, 3105, 3109, 3110, 3117, 3117, 3118, 3123, 3132, 3137, 3161, 3166, 3201, 3473, 3542, 3599, 3659
Zero-point energy: 10.166 eV
Entropy at 298.15 K (vibrations below 60 cm^-1 counted as 60): 730.1 J/(mol K)
Rotational constants (GHz): 0.417, 0.131, 0.109

46
CCc1nc(NCS(N)(=O)=O)cc(C(C)=O)c1N[Si](C)(C)C C13H24N4O3SSi
C -0.0677 0.7203 -0.3616
H -0.6045 -0.1916 -4.3532
H 1.6797 0.3565 2.0404
H -1.4817 1.3094 -4.7431
C -0.9928 1.1293 -2.6929
H 2.9291 3.9753 1.9638
H 1.1804 4.0091 2.1769
O -3.3506 -4.7051 -0.3337
H -3.2173 -2.7105 2.2505
O -0.9921 2.3460 -2.5802
H 3.0958 1.2511 -1.3313
H 2.0987 2.5733 2.6319
C -1.3656 0.5108 -4.0178
C -0.8975 -1.1347 -1.6785
C -0.9221 -4.1649 0.4191
C -0.5800 -1.9808 -0.6254
N 0.2448 2.0662 -0.1795
H -3.9339 -2.5635 0.7292
S -2.6454 -4.3615 0.8652
H 1.0974 4.9382 -0.7784
H 0.4876 -0.3088 4.1175
H -0.8845 -0.8750 3.1589
Si 1.8201 2.7611 0.1458
O -2.6904 -5.1906 2.0277
H 0.1752 1.2227 2.2105
C 0.5935 0.2308 2.0348
H 0.6661 -1.6922 3.0321
N -0.7402 -3.3631 -0.7483
C 1.9104 4.2396 -0.9844
H -0.4062 -3.7189 1.2643
H -1.3441 -1.5382 -2.5755
N -3.1183 -2.8410 1.2546
C 0.1940 -0.7206 3.1528
H -0.5739 -5.1857 0.2644
H 4.1397 1.9579 -0.0964
C -0.6415 0.2315 -1.5580
C 0.1441 -0.2208 0.6704
N -0.0868 -1.5235 0.5202
H -2.3066 -0.0329 -3.9321
H 3.0803 0.6108 0.3085
H 2.8494 4.7777 -0.8465
H -0.2441 2.6116 -0.8818
H -1.3099 -3.6485 -1.5290
C 3.1532 1.5273 -0.2773
C 2.0209 3.3722 1.8969
H 1.8374 3.9436 -2.0314

### CCc1nc(OC(F)(F)F)c(OB(O)O)[nH]1, C6H8BF3N2O4

Frequencies (harmonic, cm-1): 15, 23, 34, 51, 64, 94, 117, 149, 199, 225, 272, 290, 302, 366, 373, 429, 445, 482, 491, 546, 549, 572, 591, 635, 649, 655, 664, 691, 727, 756, 793, 835, 910, 951, 977, 1029, 1036, 1046, 1085, 1099, 1215, 1220, 1241, 1265, 1289, 1303, 1333, 1360, 1416, 1432, 1446, 1472, 1486, 1498, 1507, 1511, 1589, 1716, 3041, 3046, 3108, 3126, 3132, 3646, 3878, 3883
Zero-point energy: 4.549 eV
Entropy at 298.15 K (vibrations below 60 cm^-1 counted as 60): 529.2 J/(mol K)
Rotational constants (GHz): 0.540, 0.430, 0.262

24
CCc1nc(OC(F)(F)F)c(OB(O)O)[nH]1 C6H8BF3N2O4
F -3.4239 -1.0124 3.0801
H 2.3262 -1.3219 3.6635
O -2.0502 -1.3084 1.4468
H -0.8675 2.4206 -2.3526
N -1.5736 -0.4864 -0.7546
N 0.6177 -0.2343 -0.5705
C -1.1732 -0.8181 0.5060
H 0.3642 -0.2084 -3.3327
H 1.5793 -0.0341 -0.7854
H 0.8619 2.0884 -2.4147
F -1.6815 0.2501 2.9968
B 2.2968 -0.7430 1.8137
H 3.9456 -0.2240 0.9419
H -1.3569 0.1332 -3.2487
H -0.0665 2.1792 -3.9085
C -0.0989 1.8506 -2.8712
F -3.2801 0.5467 1.6023
C -0.3968 0.3543 -2.7880
O 0.9421 -0.9190 1.7290
C 0.1722 -0.6767 0.6498
C -2.6001 -0.3831 2.2624
O 3.0116 -0.2958 0.7389
O 2.9280 -1.0207 2.9813
C -0.4765 -0.1367 -1.3855